Isomers, computed (isolated molecules, 298.15 K)

C13H20 (±2 kJ/mol)

isomer: ΔH relative to the lowest isomer listed (kJ/mol)
CC(C)[C@@H](C)CCc1ccccc1: 7
C[C@@H](Cc1ccccc1)C(C)(C)C: 0

C12H16N4O (±3 kJ/mol)

CCc1nn[nH]c1Nc1cccc(CCO)c1: 97
CC(=O)NCC(C)(C)c1cccc2[nH]nnc12: 0

C8H13N2P (±2 kJ/mol)

C=CCc1cc(P(C)C)n[nH]1: 90
Cc1nnccc1CP(C)C: 71
C=C(C)c1cc(P(C)C)n[nH]1: 69
CCc1cncnc1P(C)C: 0

C7H14BNO3 (±2 kJ/mol)

C=CO[C@@H](/C=C\B(O)O)N(C)C: 244
C=CCC/C(=N\CB(O)O)OC: 190
C=CCC/N=C(/CB(O)O)OC: 179
N=C(CC1CCC1)OCB(O)O: 177
C=C(C)C/N=C(\CB(O)O)OC: 165
C=C(C)CC(=O)N(C)CB(O)O: 102
NC(=O)[C@H]1CC[C@H](B(O)O)CC1: 0

C14H20N2O5S2 (±1.4 kJ/mol)

CC(=O)N[C@@H]1C[C@@H](O)C[C@H]([C@H](O)c2ccccc2S(N)(=O)=O)S1: 35
CC(=O)N[C@@H]1C[C@H](O)C[C@@H]([C@@H](O)c2ccccc2S(N)(=O)=O)S1: 19
CC(=O)N[C@@H]1C[C@@H](O)C[C@@H]([C@H](O)c2ccccc2S(N)(=O)=O)S1: 16
CC(=O)N[C@@H]1C[C@H](O)C[C@@H]([C@H](O)c2ccccc2S(N)(=O)=O)S1: 0

C12H8BrN5O3S (±1.3 kJ/mol)

O=S(=O)(/C(=C\c1cn[nH]n1)c1ccc(Br)o1)c1ccnnc1: 18
O=S(=O)(/C(=C/c1cn[nH]n1)c1ccc(Br)o1)c1ccnnc1: 0